# Conformers (computed, isolated molecules, atoms numbered as in the SMILES, hydrogens last, ±0.1 kcal/mol)

## C[C@@H]1CCS[C@H](C#N)C[C@H]1NN

conformer: shape, relative energy (kcal/mol)
- 1: C9-C10-N11-N12 -79°; C10-N11-N12-H26 91°, 0.00
- 2: C9-C10-N11-N12 -69°; C10-N11-N12-H26 159°, 0.17
- 3: C9-C10-N11-N12 -71°; C10-N11-N12-H26 -80°, 0.19
- 4: C9-C10-N11-N12 -71°; C10-N11-N12-H26 92°, 0.62
- 5: C9-C10-N11-N12 -168°; C10-N11-N12-H26 83°, 2.02

## CC(=O)CNC(=O)NBr

- 1: C1-C2-C4-N5 180°; C2-C4-N5-C6 -179°; C4-N5-C6-O7 1°; N5-C6-N8-Br9 -31°, 0.00
- 2: C1-C2-C4-N5 176°; C2-C4-N5-C6 180°; C4-N5-C6-O7 2°; N5-C6-N8-Br9 -32°, 0.02
- 3: C1-C2-C4-N5 -26°; C2-C4-N5-C6 90°; C4-N5-C6-O7 0°; N5-C6-N8-Br9 -32°, 1.97
- 4: C1-C2-C4-N5 -174°; C2-C4-N5-C6 -158°; C4-N5-C6-O7 -11°; N5-C6-N8-Br9 163°, 2.31
- 5: C1-C2-C4-N5 -164°; C2-C4-N5-C6 80°; C4-N5-C6-O7 14°; N5-C6-N8-Br9 -165°, 3.38

## C[C@@]1([C@@H](/C=C/NC(F)F)Oc2nnns2)CSCN1

- 1: C1-C2-C3-C4 -58°; C2-C3-C4-C5 -138°; C4-C5-N6-C7 -159°; C5-N6-C7-F8 83°; C2-C3-O10-C11 154°, 0.00
- 2: C1-C2-C3-C4 -56°; C2-C3-C4-C5 -137°; C4-C5-N6-C7 -1°; C5-N6-C7-F8 -71°; C2-C3-O10-C11 154°, 0.54
- 3: C1-C2-C3-C4 -170°; C2-C3-C4-C5 -127°; C4-C5-N6-C7 0°; C5-N6-C7-F8 71°; C2-C3-O10-C11 154°, 0.78
- 4: C1-C2-C3-C4 -170°; C2-C3-C4-C5 -129°; C4-C5-N6-C7 153°; C5-N6-C7-F8 -85°; C2-C3-O10-C11 154°, 0.80
- 5: C1-C2-C3-C4 63°; C2-C3-C4-C5 97°; C4-C5-N6-C7 -150°; C5-N6-C7-F8 78°; C2-C3-O10-C11 156°, 1.40

## C[C@@]1([C@@H](/C=C\NC(F)F)Oc2nnns2)CSCN1

- 1: C1-C2-C3-C4 -179°; C2-C3-C4-C5 78°; C4-C5-N6-C7 -162°; C5-N6-C7-F8 -165°; C2-C3-O10-C11 164°; hydrogen bond N6-H···N19 2.08 Å, 0.00
- 2: C1-C2-C3-C4 180°; C2-C3-C4-C5 -138°; C4-C5-N6-C7 -169°; C5-N6-C7-F8 78°; C2-C3-O10-C11 152°; hydrogen bond N6-H···N12 2.06 Å, 1.69
- 3: C1-C2-C3-C4 -58°; C2-C3-C4-C5 -134°; C4-C5-N6-C7 -170°; C5-N6-C7-F8 -164°; C2-C3-O10-C11 153°; hydrogen bond N6-H···N12 2.09 Å, 2.12
- 4: C1-C2-C3-C4 179°; C2-C3-C4-C5 -135°; C4-C5-N6-C7 -168°; C5-N6-C7-F8 -176°; C2-C3-O10-C11 157°; hydrogen bond N6-H···N12 2.07 Å, 2.88
- 5: C1-C2-C3-C4 67°; C2-C3-C4-C5 -107°; C4-C5-N6-C7 165°; C5-N6-C7-F8 164°; C2-C3-O10-C11 163°, 3.97

## C[C@@]1([C@H](/C=C\NC(F)F)Oc2nnns2)CSCN1

- 1: C1-C2-C3-C4 -57°; C2-C3-C4-C5 136°; C4-C5-N6-C7 170°; C5-N6-C7-F8 -79°; C2-C3-O10-C11 -153°; hydrogen bond N6-H···N12 2.07 Å, 0.00
- 2: C1-C2-C3-C4 -173°; C2-C3-C4-C5 135°; C4-C5-N6-C7 172°; C5-N6-C7-F8 162°; C2-C3-O10-C11 -152°; hydrogen bond N6-H···N12 2.07 Å, 0.79
- 3: C1-C2-C3-C4 -171°; C2-C3-C4-C5 91°; C4-C5-N6-C7 -171°; C5-N6-C7-F8 59°; C2-C3-O10-C11 -115°, 2.94
- 4: C1-C2-C3-C4 63°; C2-C3-C4-C5 -96°; C4-C5-N6-C7 154°; C5-N6-C7-F8 -81°; C2-C3-O10-C11 -96°, 3.88

## O=C(CCl)[C@@H](O)[C@@H]1CO1

- 1: O1-C2-C3-Cl4 111°; O1-C2-C5-O6 -9°; C2-C5-O6-H13 5°; C2-C5-C7-C8 143°; hydrogen bond O6-H···O1 2.01 Å, 0.00
- 2: O1-C2-C3-Cl4 4°; O1-C2-C5-O6 -2°; C2-C5-O6-H13 1°; C2-C5-C7-C8 144°; hydrogen bond O6-H···O1 1.99 Å, 0.30
- 3: O1-C2-C3-Cl4 -4°; O1-C2-C5-O6 -8°; C2-C5-O6-H13 6°; C2-C5-C7-C8 145°; hydrogen bond O6-H···O1 2.00 Å, 0.31
- 4: O1-C2-C3-Cl4 102°; O1-C2-C5-O6 169°; C2-C5-O6-H13 163°; C2-C5-C7-C8 -92°; hydrogen bond O6-H···O9 2.18 Å, 0.96